## Isomers, calculated (isolated molecules, 298.15 K)

### C15H11Cl2N (±3 kJ/mol)

isomer	enthalpy above the lowest of these (kJ/mol)
N#Cc1ccc([C@H](Cl)Cc2ccc(Cl)cc2)cc1	0
Clc1ccc(/C=C/C=N/c2ccc(Cl)cc2)cc1	71

### C7H8S (±0.8 kJ/mol)

isomer	enthalpy above the lowest of these (kJ/mol)
C#CC/C=C/C(=C)S	0
C#CC/C=C\C(=C)S	13